Computed reaction enthalpies from bond strengths (isolated molecules, 298.15 K, bond dissociation enthalpies in kJ/mol, from a machine-learned potential, ±2 kJ/mol)

CS(=O)(=O)CC=CCCN + O (water) → CS(=O)(=O)O + CC=CCCN
Broken: S-C in CS(=O)(=O)CC=CCCN 250.7, O-H in O (water) 496.4
Formed: S-O in CS(=O)(=O)O 378.3, C-H in CC=CCCN 365.4
ΔH = 747.1 - 743.7 = 3.4 kJ/mol

OCc1ncccc1C1CC1 + Cl (hydrogen chloride) → ClCc1ncccc1C1CC1 + O (water)
Broken: C-O in OCc1ncccc1C1CC1 356.9, Cl-H in Cl (hydrogen chloride) 431.1
Formed: C-Cl in ClCc1ncccc1C1CC1 304.6, O-H in O (water) 496.4
ΔH = 788.0 - 801.0 = -13.0 kJ/mol